# Computed geometry (isolated molecules, Å, at the energy minimum)

## CC(=O)N[C@H]1O[C@@H]2[C@](Cl)(C(N)=O)S[C@]2(Cl)[C@]1(F)NO, C8H10Cl2FN3O4S

Rotational constants (GHz): 0.455, 0.243, 0.190

29
CC(=O)N[C@H]1O[C@@H]2[C@](Cl)(C(N)=O)S[C@]2(Cl)[C@]1(F)NO
H -0.1242 -0.4276 -2.3667
C 1.4330 2.0079 1.6246
H 0.1324 -0.7436 0.5361
C -0.4275 -2.2222 -1.4110
H 3.1828 -0.8022 2.2303
C -1.3014 0.7682 -0.0393
C -0.0563 -0.0912 -0.3148
C 2.6468 1.0668 1.6754
H 1.5244 -0.4144 2.5744
O 3.7005 1.4186 1.1989
S -0.1273 1.4805 2.4218
N -2.3189 0.1043 0.6831
O 0.9854 0.8617 -0.5143
H -3.1176 0.7199 0.7916
O -2.8190 -0.9944 -0.0721
N 2.4305 -0.1378 2.2461
F -1.7266 1.2640 -1.2651
O -0.6330 -2.7875 -0.3462
H -0.0452 -2.3876 -3.5398
Cl -1.6920 3.3801 0.6893
H -2.3257 -1.7504 0.2756
Cl 1.9408 3.6304 2.1138
H -1.5824 -3.0608 -2.9691
C -0.5273 -2.9321 -2.7319
H -0.0812 -3.9168 -2.6309
H 1.0030 2.9060 -0.3635
N -0.1191 -0.8992 -1.4788
C 0.7486 2.0333 0.2312
C -0.7032 1.9263 0.7511

## CC(=O)N[C@H]1O[C@@H]2[C@](Cl)(C(N)=O)S[C@]2(Cl)[C@@]1(F)NO, C8H10Cl2FN3O4S

Rotational constants (GHz): 0.501, 0.214, 0.210

29
CC(=O)N[C@H]1O[C@@H]2[C@](Cl)(C(N)=O)S[C@]2(Cl)[C@@]1(F)NO
C -0.8139 -3.0645 1.6764
C -1.1451 -1.2232 -0.1021
O -1.7402 -3.1022 2.4521
O 1.0901 3.1621 0.1965
H 2.3504 0.0092 -1.8854
H -1.4901 1.4553 -0.3616
C 0.0343 -1.1561 -1.0956
N -0.5545 1.6314 -0.0416
F 1.8349 -1.0566 0.4572
H -0.8217 4.8338 -0.3430
N 1.8476 0.5692 -1.2073
H -2.1069 -0.9471 -0.5345
C -0.9306 3.8821 -0.8540
H 2.4492 2.0571 -0.2237
O 2.8557 1.1958 -0.4238
O -0.8046 -0.4197 1.0103
C 0.1423 0.5378 0.5947
C -0.0373 2.8751 -0.1838
H -0.5901 4.0073 -1.8807
C -1.0780 -2.7449 0.1887
H -1.9761 3.5836 -0.8621
N 0.4762 -3.2844 2.0048
H 1.2113 -3.0273 1.3703
S 0.2901 -2.9530 -1.0103
H 0.7004 0.8982 1.4549
H 0.6808 -3.3352 2.9869
C 1.0602 -0.2471 -0.3662
Cl -0.3824 -0.5569 -2.7043
Cl -2.5523 -3.5797 -0.3128